# Conformers (computed, isolated molecules, atoms numbered as in the SMILES, hydrogens last, from a machine-learned potential, ±0.4 kJ/mol)

## O=C(O)NN/C=C\[C@@H]1CCCCS1

conformer  shape                                                                                                               relative energy (kJ/mol)
1          O1-C2-O3-H14 0°; O1-C2-N4-N5 -10°; C2-N4-N5-C6 79°; N4-N5-C6-C7 -155°; C6-C7-C8-C9 163°; C7 on C8 axial             0.00
2          O1-C2-O3-H14 177°; O1-C2-N4-N5 -166°; C2-N4-N5-C6 -133°; N4-N5-C6-C7 -161°; C6-C7-C8-C9 -169°; C7 on C8 equatorial  7.05
3          O1-C2-O3-H14 1°; O1-C2-N4-N5 10°; C2-N4-N5-C6 -82°; N4-N5-C6-C7 163°; C6-C7-C8-C9 65°; C7 on C8 equatorial          8.03
4          O1-C2-O3-H14 -1°; O1-C2-N4-N5 -10°; C2-N4-N5-C6 128°; N4-N5-C6-C7 157°; C6-C7-C8-C9 65°; C7 on C8 equatorial        12.90
5          O1-C2-O3-H14 178°; O1-C2-N4-N5 -166°; C2-N4-N5-C6 99°; N4-N5-C6-C7 147°; C6-C7-C8-C9 143°; C7 on C8 axial           15.41

## CC(=O)Nc1cccc2scnc12

conformer  shape                               relative energy (kJ/mol)
1          C1-C2-N4-C5 -177°; C2-N4-C5-C6 -1°  0.00
2          C1-C2-N4-C5 0°; C2-N4-C5-C6 0°      19.41

## C=COCC(=C)Cc1ccccc1

conformer  shape                                                                                   relative energy (kJ/mol)
1          C1-C2-O3-C4 0°; C2-O3-C4-C5 -176°; O3-C4-C5-C6 -127°; C4-C5-C7-C8 58°; C5-C7-C8-C9 78°  0.00
2          C1-C2-O3-C4 -1°; C2-O3-C4-C5 74°; O3-C4-C5-C6 -140°; C4-C5-C7-C8 62°; C5-C7-C8-C9 77°   3.00
3          C1-C2-O3-C4 -5°; C2-O3-C4-C5 83°; O3-C4-C5-C6 7°; C4-C5-C7-C8 68°; C5-C7-C8-C9 -114°    3.48
4          C1-C2-O3-C4 0°; C2-O3-C4-C5 179°; O3-C4-C5-C6 -4°; C4-C5-C7-C8 59°; C5-C7-C8-C9 64°     3.52
5          C1-C2-O3-C4 0°; C2-O3-C4-C5 180°; O3-C4-C5-C6 0°; C4-C5-C7-C8 180°; C5-C7-C8-C9 -90°    5.56